**Conformers of CO/C(CCCl)=N/CC(C)(C)C, calculated (isolated molecules, atoms numbered as in the SMILES, hydrogens last, ±0.1 kcal/mol)**

conformer  shape                                                                                        energy above the lowest (kcal/mol)
1          C1-O2-C3-C4 -178°; O2-C3-C4-C5 66°; C3-C4-C5-Cl6 64°; C3-N7-C8-C9 150°; N7-C8-C9-C10 180°    0.00
2          C1-O2-C3-C4 -177°; O2-C3-C4-C5 62°; C3-C4-C5-Cl6 62°; C3-N7-C8-C9 -180°; N7-C8-C9-C10 61°    0.06
3          C1-O2-C3-C4 -178°; O2-C3-C4-C5 93°; C3-C4-C5-Cl6 180°; C3-N7-C8-C9 -119°; N7-C8-C9-C10 -58°  0.47
4          C1-O2-C3-C4 180°; O2-C3-C4-C5 7°; C3-C4-C5-Cl6 179°; C3-N7-C8-C9 -177°; N7-C8-C9-C10 60°     0.70
5          C1-O2-C3-C4 180°; O2-C3-C4-C5 -3°; C3-C4-C5-Cl6 -179°; C3-N7-C8-C9 -127°; N7-C8-C9-C10 63°   1.05